Reaction energies (calculated, isolated molecules, 298.15 K, ±0.03 eV)

reaction: type | reaction enthalpy (eV) | ΔG (eV)
CCC(O)CC(=O)CF + CN -> CCC(O)CC(CF)=NC + O: imine formation with methylamine | -0.047 | 0.015
CCC(O)CC(=O)CF + C#N -> CCC(O)CC(O)(C#N)CF: addition of hydrogen cyanide to the carbonyl group | -0.467 | 0.054
CC(=O)NCCCS + ClCl -> CC(=O)NCC(Cl)CS + Cl: chlorination of a saturated carbon | -1.368 | -1.335
CC(=O)NCCCS + ClCl -> CC(=O)NCCC(S)Cl + Cl: chlorination of a saturated carbon | -1.261 | -1.201